# Computed geometry and vibrations (isolated molecules, Å, at the energy minimum)

## C[C@H](Oc1nccnc1CNC[C@H]1CN[C@H]2NCC[C@@H]12)N(C)C, C16H28N6O

51
C[C@H](Oc1nccnc1CNC[C@H]1CN[C@H]2NCC[C@@H]12)N(C)C
H 0.2964 2.7518 1.6885
H -0.3047 3.7840 -0.6192
H 1.9419 3.1033 -0.0290
H -1.4294 0.4475 1.1251
H 0.3502 -2.8384 -2.8957
H -0.7474 -1.8978 0.4926
N -2.2285 0.4546 -2.3004
C 0.1032 -2.3841 0.9676
H -1.4472 3.6100 0.7013
H 2.7184 -3.1986 -2.6359
H 0.5799 -1.1659 -2.3576
C 2.3012 -0.0799 1.0836
H -2.8926 -1.4411 1.5932
H 0.2132 -1.9866 1.9757
N -3.0398 -0.9665 -0.4595
H -3.7254 2.0440 -0.0228
O 1.5678 -0.6713 0.1344
H -4.2018 0.3781 -1.6212
H -2.2037 2.8943 -1.5792
H 4.2497 -0.6859 3.5878
N 3.0581 1.9966 1.9646
C -3.2688 -0.6448 0.9511
H 1.3281 1.6185 -0.7829
C 3.7026 -0.1030 2.8597
N 1.3975 -2.6815 -1.1104
C -2.4964 0.6547 1.0927
H 2.2348 -2.5360 0.7398
C 2.3285 1.3405 1.0816
H -0.4665 0.4652 -1.0782
H 2.9958 -1.5762 -1.9780
C -0.8175 3.0444 0.0114
H -4.3309 -0.4898 1.1828
N 2.9669 -0.7916 1.9701
C 0.3753 -2.1897 -2.0205
C -3.1909 0.2883 -1.2151
C -1.0615 1.1221 -1.7215
C 2.7125 -2.6054 -1.7228
C 1.3806 -2.1383 0.2006
N 0.1498 2.2848 0.8033
C 1.4554 2.1399 0.1635
H 3.4580 -3.0119 -1.0414
C -1.7268 2.2019 -0.8794
H -0.6042 -2.2079 -1.5484
H 4.3579 1.8150 3.5718
C -2.8552 1.4106 -0.1969
H -0.0826 -3.4550 1.0297
H -0.4215 1.5239 -2.5085
H -1.9916 -0.4441 -2.7006
H -3.6889 -1.6666 -0.7924
H -2.7600 1.2125 1.9901
C 3.7600 1.2712 2.8550

Harmonic vibrations (cm^-1): 24, 34, 48, 54, 65, 79, 88, 93, 105, 144, 173, 180, 196, 208, 228, 236, 254, 258, 275, 299, 314, 336, 346, 376, 389, 421, 436, 475, 502, 519, 533, 552, 558, 589, 592, 612, 650, 676, 697, 783, 788, 804, 810, 817, 832, 842, 858, 873, 902, 916, 923, 931, 964, 972, 973, 979, 988, 1007, 1020, 1038, 1056, 1065, 1081, 1089, 1105, 1114, 1115, 1127, 1132, 1144, 1164, 1175, 1185, 1190, 1192, 1202, 1213, 1229, 1235, 1247, 1255, 1266, 1285, 1300, 1310, 1311, 1322, 1336, 1351, 1354, 1366, 1371, 1373, 1386, 1394, 1396, 1407, 1418, 1437, 1439, 1448, 1458, 1460, 1478, 1488, 1489, 1490, 1499, 1501, 1505, 1508, 1510, 1512, 1520, 1529, 1532, 1535, 1595, 1621, 2961, 2969, 2978, 2984, 2996, 3015, 3018, 3031, 3045, 3059, 3066, 3073, 3078, 3079, 3080, 3081, 3117, 3122, 3125, 3130, 3134, 3135, 3144, 3183, 3204, 3527, 3529, 3536
Zero-point energy: 1183 kJ/mol
Entropy at 298.15 K (vibrations below 60 cm^-1 counted as 60): 646.5 J/(mol K)
Rotational constants (GHz): 0.348, 0.213, 0.166

## C[C@H](Oc1nccnc1CNC[C@H]1CN[C@@H]2NCC[C@H]12)N(C)C, C16H28N6O

51
C[C@H](Oc1nccnc1CNC[C@H]1CN[C@@H]2NCC[C@H]12)N(C)C
C 0.9520 1.0262 2.6358
H 1.3763 -1.3218 -3.3111
N -0.7222 -2.3570 -1.3789
H 0.3532 2.1089 -1.9357
C 0.5314 1.8586 -2.9842
H 2.1494 2.0331 -4.2162
H 1.4272 1.1542 1.6653
C 1.1670 -0.7471 -1.2441
H -1.6107 -0.6071 -0.6539
H -2.8116 2.1263 3.2290
O -0.9811 0.1148 1.5193
H -0.9213 -3.3491 -1.3465
N -1.0478 -1.4948 3.1748
H 2.8871 1.4606 -1.1233
N 3.1380 0.5800 -1.5558
H 0.5420 -0.0087 -0.7299
H -0.8743 0.1643 -2.8079
H -3.0022 1.8359 1.4878
H 3.1820 0.1982 -3.6218
C 0.6568 -2.1450 -0.9451
C -1.7152 -1.6844 -0.5459
C 0.0748 0.4295 -3.2721
H -0.9425 3.8853 0.7150
C -1.7406 -3.6763 2.5203
H 3.1977 -1.4397 -1.0141
H 1.2298 0.0501 3.0285
C -1.2121 -1.1446 1.9140
C -1.3223 -2.7745 3.4748
H -0.0265 0.2892 -4.3500
C -1.6255 -2.0601 0.9146
H -2.8126 3.4878 2.1038
H -2.7014 -1.9664 -0.9132
N -1.8835 -3.3167 1.2342
H -1.1914 -3.0697 4.5068
H 2.7105 -0.3561 0.2843
H -1.9586 -4.7036 2.7738
H 0.4910 2.8703 0.7981
H 0.7951 -2.3533 0.1276
H 0.0373 2.6157 -3.5899
H -1.0173 0.8229 3.4632
H 1.2802 -2.8594 -1.4877
C 2.4748 0.5448 -2.8676
H 1.3101 1.7977 3.3144
H -0.9817 2.2582 0.0158
C -0.5948 2.8623 0.8459
C -0.5518 1.1040 2.5216
N 1.9790 1.8685 -3.2342
N -1.0485 2.3807 2.1410
C 1.2388 -0.4054 -2.7359
C 2.6133 -0.5424 -0.7846
C -2.4974 2.4549 2.2398

Harmonic vibrations (cm^-1): 9, 35, 40, 41, 43, 54, 79, 90, 104, 128, 149, 184, 194, 198, 220, 228, 231, 244, 291, 305, 336, 344, 372, 392, 414, 420, 442, 472, 475, 489, 530, 560, 567, 584, 605, 615, 647, 666, 726, 780, 787, 790, 805, 818, 832, 832, 856, 864, 873, 918, 922, 926, 937, 962, 975, 977, 987, 1000, 1016, 1038, 1051, 1064, 1073, 1089, 1103, 1110, 1114, 1124, 1130, 1143, 1159, 1162, 1174, 1181, 1192, 1197, 1207, 1212, 1244, 1262, 1265, 1274, 1282, 1294, 1303, 1312, 1325, 1332, 1334, 1346, 1358, 1363, 1366, 1380, 1382, 1397, 1401, 1420, 1431, 1442, 1448, 1449, 1462, 1472, 1489, 1489, 1490, 1496, 1498, 1501, 1502, 1509, 1510, 1513, 1514, 1517, 1528, 1588, 1620, 2940, 2982, 2985, 3006, 3020, 3037, 3044, 3053, 3054, 3057, 3069, 3073, 3083, 3092, 3096, 3105, 3110, 3112, 3127, 3127, 3134, 3141, 3146, 3184, 3204, 3521, 3521, 3548
Zero-point energy: 1182 kJ/mol
Entropy at 298.15 K (vibrations below 60 cm^-1 counted as 60): 653.6 J/(mol K)
Rotational constants (GHz): 0.349, 0.199, 0.156

## C[C@H](Oc1nccnc1CNC[C@@H]1CN[C@H]2NCC[C@H]12)N(C)C, C16H28N6O

51
C[C@H](Oc1nccnc1CNC[C@@H]1CN[C@H]2NCC[C@H]12)N(C)C
C -2.7893 -1.6604 1.3218
H 0.4384 0.7547 2.3590
C 1.6770 1.6461 0.2396
H -2.8423 -2.2433 3.3204
C -0.8945 -0.7112 -3.2179
C 2.4566 -2.4538 0.2978
H -0.0254 2.7596 0.2899
C -1.9338 -0.4671 0.8107
C 2.8982 -1.6352 1.3112
C -1.7324 1.7741 3.8855
C 0.5900 -0.8790 -2.9992
H -3.2875 0.8439 1.7909
C 1.2035 0.9351 -4.4941
N 2.6668 -0.3091 1.2914
C 1.5613 -0.6800 -0.7814
H 2.9237 -1.7775 -3.5861
H 3.4457 -2.0271 2.1560
H -1.1783 -1.1524 -4.1711
O 0.9036 -0.0996 -1.7916
C 2.8030 -0.7363 -3.8789
N 1.3943 -0.4503 -4.0961
C -1.4491 1.7852 2.3339
H -2.2099 -0.1621 -0.1960
H -1.1412 -0.6272 3.2983
N 1.7844 -1.9775 -0.7646
C 0.0371 1.7175 2.0333
H 0.5716 2.4827 2.6172
C -2.2345 0.5556 1.8893
C -2.1834 -0.3122 3.1257
H -3.7444 -1.7018 0.7981
H -1.1775 0.3391 -3.2058
N -2.5273 0.5677 4.2302
H 1.8174 1.1289 -5.3716
H 0.1667 1.1151 -4.7645
H 1.8230 2.0298 -0.7696
H -2.2802 -2.6111 1.1573
H 0.8385 -1.9137 -2.7858
H -0.7821 1.7272 4.4207
H 2.6378 -3.5198 0.3178
H -1.4338 -1.2128 -2.4174
N 0.2788 1.8476 0.6036
H -1.8497 2.6957 1.8828
H 2.3765 2.1484 0.9183
H 3.2443 -0.1034 -3.0968
H -0.8734 -0.7214 0.8024
H 1.4929 1.6430 -3.7071
N -3.0430 -1.4173 2.7763
C 1.9991 0.1798 0.2626
H -3.5147 0.7839 4.1349
H -2.2531 2.6677 4.2224
H 3.3506 -0.5658 -4.8039

Harmonic vibrations (cm^-1): 6, 11, 27, 34, 40, 69, 79, 86, 115, 119, 151, 173, 197, 210, 212, 231, 241, 248, 257, 286, 319, 328, 347, 369, 391, 419, 425, 464, 478, 501, 530, 561, 573, 584, 603, 616, 630, 638, 704, 754, 781, 809, 817, 826, 842, 852, 859, 867, 892, 920, 922, 927, 955, 972, 974, 980, 989, 1010, 1020, 1032, 1060, 1063, 1074, 1077, 1104, 1112, 1122, 1130, 1145, 1161, 1165, 1176, 1186, 1193, 1194, 1209, 1215, 1227, 1244, 1253, 1264, 1272, 1282, 1298, 1300, 1306, 1329, 1331, 1342, 1354, 1364, 1367, 1381, 1388, 1394, 1405, 1408, 1423, 1438, 1441, 1445, 1450, 1462, 1474, 1484, 1486, 1488, 1494, 1497, 1500, 1501, 1505, 1512, 1516, 1518, 1528, 1530, 1596, 1620, 2928, 2945, 2968, 2983, 2993, 3004, 3038, 3039, 3043, 3056, 3061, 3063, 3077, 3082, 3093, 3096, 3114, 3123, 3129, 3130, 3140, 3141, 3150, 3183, 3204, 3484, 3528, 3558
Zero-point energy: 1181 kJ/mol
Entropy at 298.15 K (vibrations below 60 cm^-1 counted as 60): 656.0 J/(mol K)
Rotational constants (GHz): 0.414, 0.157, 0.149

## C[C@H](Oc1nccnc1CNC[C@@H]1CN[C@H]2NCC[C@@H]12)N(C)C, C16H28N6O

51
C[C@H](Oc1nccnc1CNC[C@@H]1CN[C@H]2NCC[C@@H]12)N(C)C
C -2.1946 2.3451 1.4065
N -2.1366 -0.7603 -2.4920
N 3.3808 -2.3639 1.7364
C 2.6837 -0.6326 0.3333
H 3.3047 0.1544 0.7665
H -4.0256 2.6052 -1.3742
C 2.2398 -0.2080 -1.0513
H 0.7950 1.0020 -0.2953
C -3.3342 2.9592 -0.6113
H -3.4972 0.4614 -1.0342
H 3.0060 -2.6518 -0.3544
C -1.2627 0.1353 -2.0850
C 2.0150 -2.1169 2.1700
N 0.1943 -0.2014 -3.9283
C -2.7612 0.6692 -0.2610
H -1.1900 2.5754 1.0294
C -0.0721 0.4317 -2.7999
C 1.1180 0.1485 2.2958
O -1.4645 0.8228 -0.9500
N 1.9534 -1.6916 3.5704
C -1.8461 -1.3859 -3.6474
H -2.5591 -2.1221 -3.9920
C -2.6523 -0.5006 0.6880
N 1.5265 1.0610 -0.9936
H 1.6324 -1.0186 -1.4839
C 1.5156 -0.9362 1.2867
H 0.4210 2.3976 -2.1276
H 1.9345 0.8627 2.4163
H -0.4759 -1.6225 -5.2826
H -2.1160 1.5913 2.1855
H -3.7841 3.8129 -0.1076
H 1.6974 1.5547 -3.0147
H -2.6035 3.2480 1.8562
C 3.4711 -1.9382 0.3408
H -3.5558 -0.5690 1.2908
C -0.7000 -1.1121 -4.3571
N -3.0994 1.9018 0.3584
H 2.8553 -1.2694 3.7666
H 0.2300 0.7080 2.0002
H 1.0223 -0.0403 4.4969
H -0.0549 -1.1170 3.6112
H 1.3686 -2.9924 2.0467
H 4.5116 -1.8063 0.0464
H -2.4118 3.2917 -1.1029
H 3.1049 -0.0790 -1.7074
H 0.6463 -1.2548 0.7036
H -2.5385 -1.4151 0.1107
H -1.7906 -0.3978 1.3451
H 3.6516 -3.3283 1.8640
C 0.9303 -0.6436 3.5958
C 0.9165 1.4356 -2.2643

Harmonic vibrations (cm^-1): 16, 25, 39, 47, 49, 63, 82, 95, 112, 131, 152, 197, 201, 211, 225, 234, 243, 251, 265, 297, 314, 330, 339, 376, 394, 424, 443, 468, 479, 506, 524, 548, 562, 581, 586, 600, 624, 655, 716, 780, 791, 798, 820, 827, 847, 852, 860, 863, 923, 928, 937, 941, 953, 957, 975, 988, 1001, 1012, 1020, 1062, 1065, 1075, 1086, 1097, 1103, 1110, 1124, 1129, 1134, 1147, 1164, 1167, 1180, 1188, 1193, 1204, 1217, 1220, 1232, 1251, 1259, 1265, 1289, 1302, 1306, 1317, 1326, 1335, 1338, 1346, 1353, 1366, 1368, 1372, 1378, 1395, 1400, 1419, 1431, 1443, 1447, 1447, 1459, 1472, 1476, 1487, 1490, 1495, 1500, 1502, 1510, 1512, 1513, 1516, 1517, 1526, 1529, 1592, 1620, 2938, 2959, 2981, 2986, 2993, 3028, 3030, 3042, 3045, 3052, 3054, 3057, 3082, 3088, 3092, 3098, 3106, 3110, 3112, 3126, 3134, 3143, 3144, 3185, 3205, 3492, 3523, 3556
Zero-point energy: 1182 kJ/mol
Entropy at 298.15 K (vibrations below 60 cm^-1 counted as 60): 652.5 J/(mol K)
Rotational constants (GHz): 0.328, 0.195, 0.147

## CC(=O)c1nnc[nH]1, C4H5N3O

13
CC(=O)c1nnc[nH]1
N 1.4640 0.6950 -0.0010
C 0.2645 0.0742 -0.1501
H -1.7917 -1.7489 0.3514
C -1.9986 -0.7261 0.6627
N 1.2921 -0.0723 -2.0482
H -2.5023 -0.2415 -0.1722
H -2.6242 -0.7143 1.5486
N 0.1403 -0.3926 -1.3696
H 3.0404 0.9643 -1.4350
C 2.0642 0.5759 -1.2081
C -0.7125 -0.0196 0.9524
O -0.4287 0.4747 2.0262
H 1.7926 1.1312 0.8430

Harmonic vibrations (cm^-1): 60, 114, 181, 181, 367, 508, 547, 622, 641, 691, 724, 861, 959, 980, 1019, 1048, 1050, 1097, 1165, 1254, 1382, 1417, 1445, 1467, 1475, 1512, 1560, 1748, 3058, 3131, 3176, 3282, 3657
Zero-point energy: 253 kJ/mol
Entropy at 298.15 K (vibrations below 60 cm^-1 counted as 60): 354.3 J/(mol K)
Rotational constants (GHz): 5.075, 1.662, 1.262

## C#C[C@H](N)OC(=O)[C@H]1CN[C@H]2CC[C@H](C(=O)O)[C@@H]21, C12H16N2O4

34
C#C[C@H](N)OC(=O)[C@H]1CN[C@H]2CC[C@H](C(=O)O)[C@@H]21
H 3.0830 -2.2834 0.1276
O -1.4567 1.9578 1.6767
H 1.4346 -3.9425 -0.3696
N -0.7262 3.8695 -0.4646
H 0.6359 -2.9286 -1.5790
C 2.3574 -0.1129 1.2081
C -2.2110 2.8517 -3.3987
O 2.1587 1.2125 1.3917
O -1.1861 1.4915 -0.5061
H 2.8082 -1.8608 -1.5574
C -1.1402 1.1877 0.8013
H 2.4924 1.4183 2.2744
H -0.5306 3.8606 0.5260
H 0.6879 -2.4039 1.4074
C 1.7868 -0.5616 -0.1101
C -1.9654 2.8473 -2.2210
H 1.9683 0.2331 -0.8305
H -0.2510 -0.2408 2.0467
C 1.1309 -2.9250 -0.6071
C -1.6586 2.8511 -0.7912
H 0.1293 3.7734 -0.9921
C -1.8368 -1.2516 0.9399
C 0.2159 -2.2873 0.4200
H -1.4572 -3.2801 1.0908
H -2.5698 -0.9085 0.2084
N -1.2212 -2.5232 0.4666
H -2.3424 -1.3663 1.8979
O 2.8789 -0.8059 2.0424
H -0.1663 -0.7359 -0.9560
H -2.5592 2.9966 -0.1996
H -2.4311 2.8572 -4.4373
C -0.6742 -0.2193 1.0418
C 2.3323 -1.9427 -0.5829
C 0.2834 -0.8280 0.0354

Harmonic vibrations (cm^-1): 12, 33, 49, 59, 69, 90, 98, 109, 158, 175, 201, 215, 266, 274, 324, 365, 396, 418, 424, 448, 501, 516, 569, 590, 607, 612, 626, 667, 670, 674, 709, 755, 788, 803, 825, 837, 870, 908, 915, 925, 940, 953, 986, 999, 1007, 1031, 1050, 1082, 1135, 1155, 1166, 1168, 1172, 1194, 1210, 1226, 1239, 1259, 1268, 1300, 1304, 1306, 1308, 1320, 1339, 1357, 1377, 1385, 1406, 1422, 1438, 1442, 1443, 1491, 1513, 1524, 1657, 1775, 1811, 2194, 2954, 3043, 3054, 3059, 3076, 3077, 3096, 3100, 3112, 3114, 3132, 3463, 3530, 3561, 3629, 3765
Zero-point energy: 734 kJ/mol
Entropy at 298.15 K (vibrations below 60 cm^-1 counted as 60): 562.1 J/(mol K)
Rotational constants (GHz): 0.612, 0.289, 0.261